Geometry (computed, gas phase, Å, at the energy minimum)

CC[Si](C)(C)S[C@H]1CCCCC[C@H]2N[C@H]21, C12H25NSSi

Rotational constants (GHz): 0.913, 0.260, 0.238

40
CC[Si](C)(C)S[C@H]1CCCCC[C@H]2N[C@H]21 C12H25NSSi
H -0.535 4.377 -0.602
C 1.166 -2.975 -0.224
H -0.153 -0.645 2.542
S -0.175 1.609 0.632
H 3.319 -1.334 0.779
H 0.477 -1.863 -1.900
C 1.315 -1.806 -1.199
C 1.850 -1.449 2.314
H -1.836 5.419 -1.175
H 1.090 0.306 -1.435
H -4.203 0.625 -0.337
H -2.731 3.731 0.462
H 2.302 -0.076 -0.253
H -3.435 3.489 -1.119
H 2.143 -4.101 1.314
Si -1.959 1.641 -0.541
H 2.218 -1.950 -1.799
H 3.198 -3.638 -0.004
H -0.611 -0.723 0.237
N 1.908 0.011 2.462
H -2.552 1.039 -2.860
H -2.977 -0.470 0.292
C 1.324 -0.379 -0.622
C -3.279 0.577 0.243
C -2.494 3.433 -0.563
H -1.267 -0.009 -2.264
H 1.632 -2.015 3.216
H 3.716 -2.411 2.087
H 0.931 -3.868 -0.806
C -1.467 4.394 -1.167
C -1.631 1.020 -2.272
H -3.494 0.912 1.258
C 0.299 -0.169 0.486
H -1.228 4.123 -2.196
H 0.301 -2.806 0.420
C 2.388 -3.279 0.636
H 1.735 0.305 3.415
C 2.897 -2.087 1.440
H -0.888 1.634 -2.781
C 0.707 -0.592 1.882

CC[Si](C)(C)S[C@H]1CCCCC[C@H]2N[C@@H]21, C12H25NSSi

Rotational constants (GHz): 0.867, 0.276, 0.255

40
CC[Si](C)(C)S[C@H]1CCCCC[C@H]2N[C@@H]21 C12H25NSSi
H -1.409 2.094 3.579
N -0.521 1.732 -0.560
C -1.338 -1.510 -2.211
C 1.247 -2.605 -3.498
H -1.319 -3.680 -2.044
H -0.197 3.322 3.857
H 1.345 1.572 0.549
H -1.839 -1.502 -3.185
H -2.722 -2.926 -1.297
C 0.691 0.390 -3.478
C -0.799 1.780 0.886
H 1.747 0.627 -3.611
C 0.451 -0.411 0.513
H -1.439 3.661 1.717
H 1.522 1.643 2.881
H -0.553 -0.816 0.373
C 0.615 1.374 3.426
C 0.200 -0.079 3.074
C 0.394 1.075 0.388
H 0.822 -2.656 -4.503
H 0.233 0.309 -4.467
H -0.875 -0.126 2.886
H 1.082 -3.562 -3.005
C -0.445 2.468 3.224
C -1.652 -2.813 -1.473
Si 0.477 -1.203 -2.536
C 0.953 -0.762 1.920
H -1.653 1.162 1.142
H -1.147 -2.854 -0.507
H -0.103 2.606 -0.860
H 2.324 -2.462 -3.599
H 0.299 3.503 1.473
H 0.210 1.210 -2.945
H 0.889 -1.844 2.035
H 2.015 -0.509 1.986
H 0.366 -0.695 3.959
H 0.892 1.392 4.481
S 1.571 -1.223 -0.685
H -1.731 -0.646 -1.670
C -0.602 2.963 1.781

C=C(C)[C@H](CS(C)(=O)=O)N=O, C6H11NO3S

Rotational constants (GHz): 1.611, 0.632, 0.562

22
C=C(C)[C@H](CS(C)(=O)=O)N=O C6H11NO3S
H 1.637 -0.207 -0.403
N -1.634 0.092 0.658
C -0.039 3.075 0.030
H -0.874 -0.093 -1.258
H 0.995 0.536 1.071
H 0.119 -3.434 1.201
H 0.158 4.038 -0.435
O 2.364 2.347 -0.607
S 1.007 1.938 -0.823
C 0.127 -2.347 1.192
H 1.153 -2.013 1.353
H -0.463 -1.992 2.037
O 0.501 1.788 -2.158
C -0.417 -1.828 -0.106
C -0.824 -2.623 -1.096
H -1.214 -2.218 -2.019
O -1.285 0.698 1.639
H -1.080 2.797 -0.107
C -0.507 -0.326 -0.258
H 0.232 3.096 1.081
C 0.813 0.375 0.010
H -0.768 -3.699 -1.004

C[C@H]1CCC[C@H](C#N)O1, C7H11NO

Rotational constants (GHz): 2.310, 1.456, 1.156

20
C[C@H]1CCC[C@H](C#N)O1 C7H11NO
O 1.209 0.381 -0.402
H -1.058 -1.186 -2.327
H 1.060 2.369 1.276
C 1.029 -1.949 -0.855
H -0.856 0.558 -2.132
H -1.485 0.521 1.600
H 1.341 -0.416 -2.233
H -2.594 -0.224 -0.553
H -1.498 -1.433 0.094
C -1.546 -0.433 -0.345
C -0.973 0.582 0.638
C 1.164 1.383 1.726
H 2.223 1.168 1.851
C 0.749 -0.572 -1.333
C -0.738 -0.406 -1.635
H 0.691 1.395 2.707
C 0.512 0.342 0.851
H -1.108 1.596 0.253
N 1.221 -3.022 -0.470
H 0.655 -0.654 1.289

CC(=O)N[C@H](O)/C=C/[C@H]1CO1, C7H11NO3

Rotational constants (GHz): 3.125, 0.430, 0.399

22
CC(=O)N[C@H](O)/C=C/[C@H]1CO1 C7H11NO3
O -1.880 -0.313 0.334
C -0.525 -0.669 0.386
H 0.397 3.846 0.438
O 2.083 2.734 1.058
O -1.537 -3.007 -0.516
C 1.404 3.143 2.247
C -0.697 -2.470 -1.224
C 0.675 2.953 0.988
H 1.320 2.376 3.007
C -0.175 1.767 0.759
H 1.642 4.143 2.587
H -1.149 -3.220 -3.155
C 0.321 0.541 0.616
H -2.356 -1.148 0.256
H 1.392 0.382 0.658
H 0.422 -0.779 -1.518
H -1.244 1.925 0.708
N -0.089 -1.318 -0.840
H -0.370 -1.396 1.188
H 0.436 -2.419 -3.078
C -0.267 -3.053 -2.543
H 0.197 -4.019 -2.355